Proton affinities (computed, gas phase, 298.15 K, machine-learned potential, ±0.6 kcal/mol)

Cc1ccc(CC(Cl)Oc2ccccc2)cc1:

| ion formed | atom | proton affinity (kcal/mol) |
| --- | --- | --- |
| Cc1ccc(CC(Cl)[OH+]c2ccccc2)cc1 | O | 194.2 |

ClC(CC1CO1)C1CC1:

| ion formed | atom | proton affinity (kcal/mol) |
| --- | --- | --- |
| ClC(CC1C[OH+]1)C1CC1 | O | 197.2 |